Calculated positions (Å), relaxed molecules. Atoms in the order of the SMILES, hydrogens last

N#CC/C=C/C(=O)OCOC(F)(F)F:

N1: at (4.206, -1.446, -0.714)
C2: at (3.374, -1.480, -1.515)
C3: at (2.299, -1.499, -2.505)
C4: at (1.064, -0.778, -2.055)
C5: at (0.907, -0.191, -0.871)
C6: at (-0.370, 0.483, -0.560)
O7: at (-1.316, 0.583, -1.293)
O8: at (-0.332, 1.000, 0.698)
C9: at (-1.516, 1.635, 1.120)
O10: at (-2.456, 0.689, 1.593)
C11: at (-2.342, 0.357, 2.894)
F12: at (-2.533, 1.409, 3.697)
F13: at (-1.146, -0.144, 3.195)
F14: at (-3.261, -0.547, 3.164)
H15: at (2.056, -2.538, -2.737)
H16: at (2.670, -1.056, -3.431)
H17: at (0.246, -0.746, -2.764)
H18: at (1.677, -0.188, -0.112)
H19: at (-1.227, 2.323, 1.907)
H20: at (-1.999, 2.132, 0.288)

Bonds of each atom but hydrogen, with their lengths:
N1: C2 1.155
C2: N1 1.155, C3 1.462
C3: C2 1.462, C4 1.499, H15 1.092, H16 1.091
C4: C3 1.499, C5 1.331, H17 1.083
C5: C4 1.331, C6 1.477, H18 1.081
C6: C5 1.477, O7 1.201, O8 1.361
O7: C6 1.201
O8: C6 1.361, C9 1.408
C9: O8 1.408, O10 1.415, H19 1.085, H20 1.083
O10: C9 1.415, C11 1.348
C11: O10 1.348, F12 1.337, F13 1.331, F14 1.317
F12: C11 1.337
F13: C11 1.331
F14: C11 1.317

Angles: N1–C2–C3 178°, C2–C3–C4 113°, C3–C4–C5 125°, C4–C5–C6 119°, C5–C6–O7 126°, C5–C6–O8 110°, O7–C6–O8 124°, C6–O8–C9 115°, O8–C9–O10 111°, C9–O10–C11 116°, O10–C11–F12 112°, O10–C11–F13 113°, O10–C11–F14 108°, F12–C11–F13 107°, F12–C11–F14 108°, F13–C11–F14 109°

C4=C5 E: C3 and C6 on opposite sides

C=C/C=C/C(=O)OCc1cccs1:

C1: at (3.695, -1.548, -3.208)
C2: at (3.390, -0.841, -2.112)
C3: at (2.167, -1.046, -1.364)
C4: at (1.842, -0.355, -0.262)
C5: at (0.579, -0.632, 0.445)
O6: at (-0.249, -1.446, 0.114)
O7: at (0.469, 0.147, 1.540)
C8: at (-0.748, -0.029, 2.294)
C9: at (-1.875, 0.766, 1.731)
C10: at (-2.790, 0.379, 0.789)
C11: at (-3.714, 1.408, 0.468)
C12: at (-3.480, 2.558, 1.170)
S13: at (-2.141, 2.393, 2.219)
H14: at (4.613, -1.379, -3.750)
H15: at (3.024, -2.308, -3.581)
H16: at (4.072, -0.079, -1.751)
H17: at (1.476, -1.804, -1.715)
H18: at (2.483, 0.414, 0.143)
H19: at (-0.491, 0.301, 3.297)
H20: at (-1.006, -1.085, 2.307)
H21: at (-2.779, -0.603, 0.343)
H22: at (-4.514, 1.303, -0.248)
H23: at (-4.025, 3.485, 1.128)

Bonds of each atom but hydrogen, with their lengths:
C1: C2 1.339, H14 1.079, H15 1.080
C2: C1 1.339, C3 1.448, H16 1.084
C3: C2 1.448, C4 1.341, H17 1.084
C4: C3 1.341, C5 1.474, H18 1.080
C5: C4 1.474, O6 1.207, O7 1.348
O6: C5 1.207
O7: C5 1.348, C8 1.442
C8: O7 1.442, C9 1.490, H19 1.087, H20 1.087
C9: C8 1.490, C10 1.369, S13 1.719
C10: C9 1.369, C11 1.420, H21 1.079
C11: C10 1.420, C12 1.368, H22 1.079
C12: C11 1.368, S13 1.709, H23 1.076
S13: C9 1.719, C12 1.709

Angles: C1–C2–C3 123°, C2–C3–C4 124°, C3–C4–C5 120°, C4–C5–O6 126°, C4–C5–O7 111°, O6–C5–O7 124°, C5–O7–C8 115°, O7–C8–C9 112°, C8–C9–C10 128°, C8–C9–S13 121°, C10–C9–S13 111°, C9–C10–C11 113°, C10–C11–C12 112°, C11–C12–S13 112°, C9–S13–C12 92°

C3=C4 E: C2 and C5 on opposite sides

CC(=O)C(=O)C(=O)c1ccc(F)cc1:

C1: at (-1.780, -2.622, -2.665)
C2: at (-0.690, -1.908, -1.935)
O3: at (0.473, -2.238, -1.912)
C4: at (-1.091, -0.709, -1.071)
O5: at (-2.176, -0.637, -0.544)
C6: at (-0.048, 0.402, -0.967)
O7: at (0.286, 0.893, -2.027)
C8: at (0.433, 0.860, 0.349)
C9: at (1.336, 1.925, 0.392)
C10: at (1.834, 2.370, 1.604)
C11: at (1.415, 1.730, 2.762)
F12: at (1.897, 2.153, 3.934)
C13: at (0.524, 0.673, 2.753)
C14: at (0.028, 0.238, 1.531)
H15: at (-2.213, -1.949, -3.406)
H16: at (-1.379, -3.506, -3.150)
H17: at (-2.574, -2.885, -1.970)
H18: at (1.638, 2.389, -0.536)
H19: at (2.534, 3.188, 1.669)
H20: at (0.229, 0.212, 3.683)
H21: at (-0.678, -0.578, 1.505)

Bonds of each atom but hydrogen, with their lengths:
C1: C2 1.494, H15 1.091, H16 1.085, H17 1.087
C2: C1 1.494, O3 1.209, C4 1.531
O3: C2 1.209
C4: C2 1.531, O5 1.208, C6 1.527
O5: C4 1.208
C6: C4 1.527, O7 1.215, C8 1.474
O7: C6 1.215
C8: C6 1.474, C9 1.397, C14 1.396
C9: C8 1.397, C10 1.384, H18 1.081
C10: C9 1.384, C11 1.388, H19 1.079
C11: C10 1.388, F12 1.336, C13 1.382
F12: C11 1.336
C13: C11 1.382, C14 1.389, H20 1.079
C14: C8 1.396, C13 1.389, H21 1.079

Angles: C1–C2–O3 126°, C1–C2–C4 117°, O3–C2–C4 117°, C2–C4–O5 122°, C2–C4–C6 115°, O5–C4–C6 123°, C4–C6–O7 115°, C4–C6–C8 121°, O7–C6–C8 124°, C6–C8–C9 118°, C6–C8–C14 122°, C9–C8–C14 120°, C8–C9–C10 120°, C9–C10–C11 118°, C10–C11–F12 118°, C10–C11–C13 123°, F12–C11–C13 119°, C11–C13–C14 118°, C8–C14–C13 120°

CC(C)C[C@@](N)(O)[SiH3]:

C1: at (2.175, 0.208, -1.396)
C2: at (1.077, 0.468, -0.369)
C3: at (1.689, 0.646, 1.015)
C4: at (0.047, -0.660, -0.447)
C5: at (-1.246, -0.509, 0.351)
N6: at (-2.163, -1.532, -0.116)
O7: at (-1.011, -0.577, 1.766)
Si8: at (-2.121, 1.157, 0.067)
H9: at (2.690, -0.728, -1.173)
H10: at (1.766, 0.135, -2.404)
H11: at (2.916, 1.007, -1.385)
H12: at (0.578, 1.403, -0.645)
H13: at (2.180, -0.278, 1.331)
H14: at (2.446, 1.430, 0.992)
H15: at (0.943, 0.904, 1.762)
H16: at (0.527, -1.600, -0.130)
H17: at (-0.239, -0.797, -1.492)
H18: at (-2.966, -1.589, 0.497)
H19: at (-1.717, -2.443, -0.134)
H20: at (-0.496, -1.372, 1.943)
H21: at (-2.141, 1.443, -1.380)
H22: at (-3.503, 1.029, 0.570)
H23: at (-1.433, 2.252, 0.776)

Bonds of each atom but hydrogen, with their lengths:
C1: C2 1.526, H9 1.091, H10 1.090, H11 1.090
C2: C1 1.526, C3 1.524, C4 1.529, H12 1.095
C3: C2 1.524, H13 1.093, H14 1.090, H15 1.087
C4: C2 1.529, C5 1.527, H16 1.102, H17 1.092
C5: C4 1.527, N6 1.451, O7 1.436, Si8 1.903
N6: C5 1.451, H18 1.012, H19 1.014
O7: C5 1.436, H20 0.964
Si8: C5 1.903, H21 1.475, H22 1.476, H23 1.475

Angles: C1–C2–C3 110°, C1–C2–C4 109°, C3–C2–C4 114°, C2–C4–C5 118°, C4–C5–N6 107°, C4–C5–O7 112°, C4–C5–Si8 113°, N6–C5–O7 113°, N6–C5–Si8 106°, O7–C5–Si8 105°

CS[C@@H]1CCC=C1C1CCC1:

C1: at (2.424, 1.801, -0.451)
S2: at (2.182, 0.938, 1.111)
C3: at (1.303, -0.554, 0.544)
C4: at (2.051, -1.399, -0.506)
C5: at (1.351, -1.115, -1.848)
C6: at (0.032, -0.527, -1.428)
C7: at (-0.008, -0.223, -0.126)
C8: at (-1.118, 0.405, 0.630)
C9: at (-1.793, -0.398, 1.775)
C10: at (-3.126, 0.272, 1.377)
C11: at (-2.513, 0.562, -0.010)
H12: at (1.480, 1.904, -0.984)
H13: at (3.151, 1.289, -1.078)
H14: at (2.803, 2.789, -0.204)
H15: at (1.154, -1.101, 1.476)
H16: at (1.931, -2.452, -0.254)
H17: at (3.117, -1.182, -0.520)
H18: at (1.234, -2.020, -2.446)
H19: at (1.911, -0.403, -2.461)
H20: at (-0.781, -0.348, -2.118)
H21: at (-0.784, 1.364, 1.033)
H22: at (-1.423, -0.251, 2.788)
H23: at (-1.802, -1.462, 1.540)
H24: at (-4.030, -0.330, 1.419)
H25: at (-3.284, 1.192, 1.937)
H26: at (-2.714, -0.256, -0.702)
H27: at (-2.749, 1.507, -0.493)

Bonds of each atom but hydrogen, with their lengths:
C1: S2 1.801, H12 1.089, H13 1.088, H14 1.087
S2: C1 1.801, C3 1.822
C3: S2 1.822, C4 1.541, C7 1.509, H15 1.091
C4: C3 1.541, C5 1.540, H16 1.089, H17 1.088
C5: C4 1.540, C6 1.504, H18 1.091, H19 1.094
C6: C5 1.504, C7 1.338, H20 1.081
C7: C3 1.509, C6 1.338, C8 1.483
C8: C7 1.483, C9 1.553, C11 1.543, H21 1.093
C9: C8 1.553, C10 1.544, H22 1.088, H23 1.090
C10: C9 1.544, C11 1.544, H24 1.087, H25 1.089
C11: C8 1.543, C10 1.544, H26 1.090, H27 1.087

Angles: C1–S2–C3 101°, S2–C3–C4 115°, S2–C3–C7 112°, C4–C3–C7 104°, C3–C4–C5 106°, C4–C5–C6 103°, C5–C6–C7 113°, C3–C7–C6 111°, C3–C7–C8 121°, C6–C7–C8 128°, C7–C8–C9 119°, C7–C8–C11 121°, C9–C8–C11 88°, C8–C9–C10 88°, C9–C10–C11 88°, C8–C11–C10 88°

CC[C@@H]1CC[C@H](C(F)(F)F)C1:

C1: at (-0.352, 2.919, 0.849)
C2: at (-0.850, 1.529, 1.222)
C3: at (-0.735, 0.524, 0.087)
C4: at (-1.210, -0.883, 0.442)
C5: at (-0.690, -1.743, -0.707)
C6: at (0.649, -1.085, -1.119)
C7: at (1.829, -1.949, -0.769)
F8: at (1.820, -3.104, -1.450)
F9: at (2.991, -1.340, -1.047)
F10: at (1.857, -2.267, 0.535)
C11: at (0.700, 0.271, -0.385)
H12: at (0.707, 2.904, 0.594)
H13: at (-0.896, 3.306, -0.014)
H14: at (-0.485, 3.620, 1.670)
H15: at (-0.286, 1.151, 2.080)
H16: at (-1.893, 1.588, 1.539)
H17: at (-1.325, 0.883, -0.764)
H18: at (-0.740, -1.188, 1.382)
H19: at (-2.289, -0.952, 0.570)
H20: at (-0.568, -2.791, -0.439)
H21: at (-1.381, -1.702, -1.548)
H22: at (0.702, -0.949, -2.198)
H23: at (1.096, 1.062, -1.019)
H24: at (1.349, 0.197, 0.491)

Bonds of each atom but hydrogen, with their lengths:
C1: C2 1.523, H12 1.089, H13 1.091, H14 1.088
C2: C1 1.523, C3 1.520, H15 1.094, H16 1.092
C3: C2 1.520, C4 1.527, C11 1.532, H17 1.096
C4: C3 1.527, C5 1.526, H18 1.094, H19 1.089
C5: C4 1.526, C6 1.548, H20 1.089, H21 1.089
C6: C5 1.548, C7 1.504, C11 1.543, H22 1.089
C7: C6 1.504, F8 1.341, F9 1.341, F10 1.343
F8: C7 1.341
F9: C7 1.341
F10: C7 1.343
C11: C3 1.532, C6 1.543, H23 1.088, H24 1.093

Angles: C1–C2–C3 113°, C2–C3–C4 114°, C2–C3–C11 114°, C4–C3–C11 102°, C3–C4–C5 104°, C4–C5–C6 105°, C5–C6–C7 112°, C5–C6–C11 106°, C7–C6–C11 112°, C6–C7–F8 112°, C6–C7–F9 112°, C6–C7–F10 112°, F8–C7–F9 107°, F8–C7–F10 107°, F9–C7–F10 107°, C3–C11–C6 105°

C6 [C@H]: H22, C7, C11 anticlockwise seen from C5

NC(=O)[C@H]1CC[C@H](C=O)CC1:

N1: at (-2.544, -2.277, 0.968)
C2: at (-1.966, -1.607, -0.065)
O3: at (-2.409, -1.659, -1.197)
C4: at (-0.744, -0.782, 0.285)
C5: at (0.406, -1.129, -0.658)
C6: at (1.621, -0.246, -0.398)
C7: at (1.251, 1.237, -0.504)
C8: at (2.478, 2.077, -0.283)
O9: at (2.589, 2.927, 0.568)
C10: at (0.116, 1.587, 0.444)
C11: at (-1.098, 0.706, 0.181)
H12: at (-2.216, -2.174, 1.909)
H13: at (-3.400, -2.771, 0.797)
H14: at (-0.437, -0.997, 1.315)
H15: at (0.675, -2.180, -0.549)
H16: at (0.055, -0.991, -1.683)
H17: at (2.012, -0.441, 0.605)
H18: at (2.418, -0.488, -1.104)
H19: at (0.935, 1.422, -1.539)
H20: at (3.324, 1.855, -0.963)
H21: at (0.464, 1.454, 1.472)
H22: at (-0.146, 2.640, 0.343)
H23: at (-1.485, 0.888, -0.825)
H24: at (-1.899, 0.947, 0.882)

Bonds of each atom but hydrogen, with their lengths:
N1: C2 1.360, H12 1.002, H13 1.003
C2: N1 1.360, O3 1.217, C4 1.515
O3: C2 1.217
C4: C2 1.515, C5 1.527, C11 1.533, H14 1.096
C5: C4 1.527, C6 1.524, H15 1.090, H16 1.092
C6: C5 1.524, C7 1.532, H17 1.094, H18 1.092
C7: C6 1.532, C8 1.503, C10 1.520, H19 1.098
C8: C7 1.503, O9 1.208, H20 1.108
O9: C8 1.208
C10: C7 1.520, C11 1.523, H21 1.093, H22 1.090
C11: C4 1.533, C10 1.523, H23 1.093, H24 1.091

Angles: N1–C2–O3 122°, N1–C2–C4 116°, O3–C2–C4 122°, C2–C4–C5 110°, C2–C4–C11 109°, C5–C4–C11 111°, C4–C5–C6 111°, C5–C6–C7 111°, C6–C7–C8 109°, C6–C7–C10 111°, C8–C7–C10 113°, C7–C8–O9 125°, C7–C10–C11 111°, C4–C11–C10 111°

C7 [C@H]: H19, C8, C10 anticlockwise seen from C6

O=C(O)c1cccc(/C=C/C2CCC2)c1:

O1: at (3.931, 0.439, 1.457)
C2: at (3.324, 0.339, 2.495)
O3: at (3.943, 0.383, 3.693)
C4: at (1.856, 0.159, 2.606)
C5: at (1.223, 0.041, 3.845)
C6: at (-0.154, -0.126, 3.883)
C7: at (-0.885, -0.175, 2.702)
C8: at (-0.262, -0.058, 1.455)
C9: at (-1.085, -0.114, 0.241)
C10: at (-0.646, -0.062, -1.022)
C11: at (-1.526, -0.118, -2.216)
C12: at (-1.204, -1.147, -3.332)
C13: at (-1.632, -0.091, -4.372)
C14: at (-1.386, 0.988, -3.296)
C15: at (1.124, 0.110, 1.427)
H16: at (4.881, 0.500, 3.499)
H17: at (1.804, 0.081, 4.753)
H18: at (-0.660, -0.219, 4.834)
H19: at (-1.958, -0.306, 2.742)
H20: at (-2.153, -0.210, 0.409)
H21: at (0.417, 0.028, -1.225)
H22: at (-2.570, -0.211, -1.914)
H23: at (-0.130, -1.331, -3.378)
H24: at (-1.728, -2.099, -3.305)
H25: at (-2.692, -0.176, -4.607)
H26: at (-1.066, -0.026, -5.297)
H27: at (-0.358, 1.351, -3.334)
H28: at (-2.063, 1.837, -3.239)
H29: at (1.658, 0.210, 0.494)

Bonds of each atom but hydrogen, with their lengths:
O1: C2 1.207
C2: O1 1.207, O3 1.349, C4 1.483
O3: C2 1.349, H16 0.965
C4: C2 1.483, C5 1.396, C15 1.389
C5: C4 1.396, C6 1.388, H17 1.079
C6: C5 1.388, C7 1.390, H18 1.081
C7: C6 1.390, C8 1.399, H19 1.082
C8: C7 1.399, C9 1.468, C15 1.396
C9: C8 1.468, C10 1.338, H20 1.085
C10: C9 1.338, C11 1.484, H21 1.086
C11: C10 1.484, C12 1.552, C14 1.552, H22 1.091
C12: C11 1.552, C13 1.543, H23 1.091, H24 1.087
C13: C12 1.543, C14 1.544, H25 1.089, H26 1.086
C14: C11 1.552, C13 1.544, H27 1.091, H28 1.087
C15: C4 1.389, C8 1.396, H29 1.080

Angles: O1–C2–O3 122°, O1–C2–C4 125°, O3–C2–C4 113°, C2–C4–C5 122°, C2–C4–C15 118°, C5–C4–C15 121°, C4–C5–C6 119°, C5–C6–C7 120°, C6–C7–C8 121°, C7–C8–C9 119°, C7–C8–C15 118°, C9–C8–C15 123°, C8–C9–C10 127°, C9–C10–C11 124°, C10–C11–C12 119°, C10–C11–C14 119°, C12–C11–C14 87°, C11–C12–C13 88°, C12–C13–C14 88°, C11–C14–C13 88°, C4–C15–C8 121°

C9=C10 E: C8 and C11 on opposite sides